Bonds broken and formed (computed, isolated molecules, 298.15 K, bond dissociation enthalpies in kJ/mol, machine-learned potential, ±1.9 kJ/mol)

CC=NOC(C)=O + Br (hydrogen bromide) -> CC=NBr + CC(=O)O (acetic acid)
Broken: N-O in CC=NOC(C)=O 211.2, Br-H in Br (hydrogen bromide) 364.7
Formed: N-Br in CC=NBr 181.7, O-H in CC(=O)O (acetic acid) 457.3
ΔH = 575.9 - 639.0 = -63.1 kJ/mol

C=CC(=C)OC + OO (hydrogen peroxide) -> C=C(O)OC + C=CO (vinyl alcohol)
Broken: C-C in C=CC(=C)OC 482.9, O-O in OO (hydrogen peroxide) 209.5
Formed: C-O in C=C(O)OC 474.3, C-O in C=CO (vinyl alcohol) 458.8
ΔH = 692.4 - 933.1 = -240.7 kJ/mol